Isomers (computed, gas phase, 298.15 K)

C8H14BNO2 (±0.2 kcal/mol):

| isomer | enthalpy above the lowest of these (kcal/mol) |
| --- | --- |
| CN(C)/C=C/C=C/C=C/B(O)O | 0.0 |
| CN(C)/C=C/C=C\C=C\B(O)O | 1.0 |
| CN(C)/C=C/C=C/C=C\B(O)O | 1.3 |
| CN(C)/C=C/C=C\C=C/B(O)O | 3.1 |

C13H20ClNO5 (±0.3 kcal/mol):

| isomer | enthalpy above the lowest of these (kcal/mol) |
| --- | --- |
| C[C@@]12CCO[C@@H]1[C@H](Cl)[C@@H](C(=O)O)C[C@](C)([N+](=O)[O-])CC2 | 0.0 |
| C[C@@]12CCO[C@@H]1[C@@H](Cl)[C@@H](C(=O)O)C[C@](C)([N+](=O)[O-])CC2 | 0.2 |
| C[C@@]12CCO[C@@H]1[C@H](Cl)[C@H](C(=O)O)C[C@](C)([N+](=O)[O-])CC2 | 0.6 |
| C[C@@]12CCO[C@@H]1[C@@H](Cl)[C@H](C(=O)O)C[C@](C)([N+](=O)[O-])CC2 | 2.3 |

C9H17O2P (±0.2 kcal/mol):

| isomer | enthalpy above the lowest of these (kcal/mol) |
| --- | --- |
| CP(C)[C@@H]1CC[C@H](CC(=O)O)C1 | 0.0 |
| CP(C)[C@@H]1CC[C@@H](CC(=O)O)C1 | 0.4 |

C11H17NOSi (±0.2 kcal/mol):

| isomer | enthalpy above the lowest of these (kcal/mol) |
| --- | --- |
| C[Si](C)(C)[C@@H]1O[C@H]1c1ccc(N)cc1 | 0.0 |
| C[Si](C)(C)[C@@H]1O[C@@H]1c1ccc(N)cc1 | 1.3 |

C15H12N4O3S (±1 kcal/mol):

| isomer | enthalpy above the lowest of these (kcal/mol) |
| --- | --- |
| Cc1nc(N(C)C=O)c2cc(OC(=O)c3cccs3)ncc2n1 | 0.0 |
| NNc1cc2ncsc2cc1C(=O)Oc1cccc(C(N)=O)c1 | 3.3 |
| NS(=O)(=O)c1nccc2cncc(C(=O)Nc3ccccc3)c12 | 10.1 |
| CC(=O)c1cc(OC(=O)c2nc3cc4c(nc3s2)CCC4)[nH]n1 | 10.9 |
| COc1ccc2ncnc(Sc3cnc(O)nc3C(C)=O)c2c1 | 11.7 |
| CC(=O)Nc1ccc(Oc2ccc(C(N)=O)c3cnncc23)s1 | 24.8 |
| C=Cc1cccc(S(=O)(=O)Nc2cnc3cncnc3c2)c1O | 27.1 |

C6H8O4S (±0.2 kcal/mol):

| isomer | enthalpy above the lowest of these (kcal/mol) |
| --- | --- |
| CS(=O)(=O)[C@@H](C=O)/C=C/C=O | 0.0 |
| CS(=O)(=O)[C@@H](C=O)/C=C\C=O | 1.0 |

C6H8N2O2 (±0.2 kcal/mol):

| isomer | enthalpy above the lowest of these (kcal/mol) |
| --- | --- |
| C#CCCC(=O)O/N=C\N | 0.0 |
| C#CCCC(=O)O/N=C/N | 3.8 |

C6H9BrO2 (±0.19 kcal/mol):

| isomer | enthalpy above the lowest of these (kcal/mol) |
| --- | --- |
| O=C(/C=C/Br)CCCO | 0.0 |
| O=C(/C=C\Br)CCCO | 2.3 |